## Calculated electron affinities of radicals (gas phase, 298.15 K, ±2 kJ/mol)

radical,anion,electron affinity (kJ/mol)
[CH2]C(=O)OC(C)(C)CC,[CH2-]C(=O)OC(C)(C)CC,170
C=CN1CC(CC)[CH]C1=O,C=CN1CC(CC)[CH-]C1=O,176
CC(=O)CC(O)C(O)c1ccc([NH])cc1,CC(=O)CC(O)C(O)c1ccc([NH-])cc1,197
CC(=O)COC(=O)[CH]F,CC(=O)COC(=O)[CH-]F,199
[CH2]S(=O)C=C=CO,[CH2-]S(=O)C=C=CO,204
[O]c1nc(F)c[nH]1,[O-]c1nc(F)c[nH]1,213
[CH2]C(=O)COC(=O)CF,[CH2-]C(=O)COC(=O)CF,221
CC(=O)[CH]OC(=O)CF,CC(=O)[CH-]OC(=O)CF,222
OC1=NC(F)=C[N]1,Oc1nc(F)c[n-]1,232
CC(=O)[CH]C(O)C(O)c1ccc(N)cc1,CC(=O)[CH-]C(O)C(O)c1ccc(N)cc1,247
[CH2]C(=O)CC(O)C(O)c1ccc(N)cc1,[CH2-]C(=O)CC(O)C(O)c1ccc(N)cc1,251
CS(=O)C=C=C[O],CS(=O)C=C=C[O-],263
CC(=O)CC([O])C(O)c1ccc(N)cc1,CC(=O)CC([O-])C(O)c1ccc(N)cc1,278
[CH2]S(=O)(=O)c1cc(OC(C)(CC)C(=O)OC(C)=O)c2nnsc2c1,[CH2-]S(=O)(=O)c1cc(OC(C)(CC)C(=O)OC(C)=O)c2nnsc2c1,282
CC(=O)CC(O)C([O])c1ccc(N)cc1,CC(=O)CC(O)C([O-])c1ccc(N)cc1,283
[CH2]C(=O)OC(=O)C(C)(CC)Oc1cc(S(C)(=O)=O)cc2snnc12,[CH2-]C(=O)OC(=O)C(C)(CC)Oc1cc(S(C)(=O)=O)cc2snnc12,302
C=CC[N]C(=O)C(Br)CBr,C=CC[N-]C(=O)C(Br)CBr,326